Calculated conformers of O=C(/C=C/[C@H](O)OC(F)(F)F)Oc1ccccc1 (gas phase, atoms numbered as in the SMILES, hydrogens last, ±0.1 kcal/mol)

{"conformer": "1", "shape": "O1-C2-C3-C4 4°; C3-C4-C5-O6 -8°; C4-C5-O6-H22 172°; C4-C5-O7-C8 -150°; C5-O7-C8-F9 68°", "energy_above_the_lowest_kcal_per_mol": 0.00}
{"conformer": "2", "shape": "O1-C2-C3-C4 -2°; C3-C4-C5-O6 131°; C4-C5-O6-H22 171°; C4-C5-O7-C8 -151°; C5-O7-C8-F9 -53°", "energy_above_the_lowest_kcal_per_mol": 0.30}
{"conformer": "3", "shape": "O1-C2-C3-C4 178°; C3-C4-C5-O6 -9°; C4-C5-O6-H22 171°; C4-C5-O7-C8 -150°; C5-O7-C8-F9 -172°", "energy_above_the_lowest_kcal_per_mol": 0.49}
{"conformer": "4", "shape": "O1-C2-C3-C4 1°; C3-C4-C5-O6 -14°; C4-C5-O6-H22 -56°; C4-C5-O7-C8 -148°; C5-O7-C8-F9 -177°", "energy_above_the_lowest_kcal_per_mol": 0.59}
{"conformer": "5", "shape": "O1-C2-C3-C4 3°; C3-C4-C5-O6 -123°; C4-C5-O6-H22 174°; C4-C5-O7-C8 -150°; C5-O7-C8-F9 -173°", "energy_above_the_lowest_kcal_per_mol": 0.80}